Conformers (calculated, gas phase, atoms numbered as in the SMILES, hydrogens last, from a machine-learned potential, ±0.4 kJ/mol)

CC(=O)C[C@@H](F)CC(F)F:

conformer: shape, relative energy (kJ/mol)
1: C1-C2-C4-C5 165°; C2-C4-C5-F6 176°; C4-C5-C7-C8 -56°; C5-C7-C8-F9 74°, 0.0
2: C1-C2-C4-C5 179°; C2-C4-C5-F6 168°; C4-C5-C7-C8 -179°; C5-C7-C8-F9 178°, 0.7
3: C1-C2-C4-C5 98°; C2-C4-C5-F6 -61°; C4-C5-C7-C8 177°; C5-C7-C8-F9 180°, 3.2
4: C1-C2-C4-C5 95°; C2-C4-C5-F6 -66°; C4-C5-C7-C8 56°; C5-C7-C8-F9 52°, 3.6
5: C1-C2-C4-C5 43°; C2-C4-C5-F6 55°; C4-C5-C7-C8 -180°; C5-C7-C8-F9 -179°, 4.8

CC(=O)C[C@@H](F)C[C@@H]1CO1:

1: C1-C2-C4-C5 160°; C2-C4-C5-F6 178°; C4-C5-C7-C8 -51°; C5-C7-C8-C9 146°, 0.0
2: C1-C2-C4-C5 153°; C2-C4-C5-F6 145°; C4-C5-C7-C8 66°; C5-C7-C8-C9 30°, 8.9
3: C1-C2-C4-C5 92°; C2-C4-C5-F6 -67°; C4-C5-C7-C8 58°; C5-C7-C8-C9 133°, 9.1
4: C1-C2-C4-C5 176°; C2-C4-C5-F6 166°; C4-C5-C7-C8 175°; C5-C7-C8-C9 -93°, 9.1

CC(=O)C[C@@H](F)CCC(=O)O:

1: C1-C2-C4-C5 165°; C2-C4-C5-F6 170°; C4-C5-C7-C8 -63°; C5-C7-C8-C9 88°; C7-C8-C9-O10 -2°, 0.0
2: C1-C2-C4-C5 175°; C2-C4-C5-F6 166°; C4-C5-C7-C8 179°; C5-C7-C8-C9 178°; C7-C8-C9-O10 -3°, 2.9
3: C1-C2-C4-C5 42°; C2-C4-C5-F6 55°; C4-C5-C7-C8 -179°; C5-C7-C8-C9 -70°; C7-C8-C9-O10 -3°, 3.9
4: C1-C2-C4-C5 -157°; C2-C4-C5-F6 72°; C4-C5-C7-C8 -58°; C5-C7-C8-C9 85°; C7-C8-C9-O10 13°, 6.0
5: C1-C2-C4-C5 176°; C2-C4-C5-F6 167°; C4-C5-C7-C8 -172°; C5-C7-C8-C9 81°; C7-C8-C9-O10 39°, 6.8

CC(=O)C[C@@H](F)CN:

1: C1-C2-C4-C5 170°; C2-C4-C5-F6 170°; C4-C5-C7-N8 -54°; C5-C7-N8-H17 -69°, 0.0
2: C1-C2-C4-C5 147°; C2-C4-C5-F6 161°; C4-C5-C7-N8 51°; C5-C7-N8-H17 65°, 3.1
3: C1-C2-C4-C5 176°; C2-C4-C5-F6 166°; C4-C5-C7-N8 -179°; C5-C7-N8-H17 -66°, 3.2
4: C1-C2-C4-C5 -106°; C2-C4-C5-F6 62°; C4-C5-C7-N8 -178°; C5-C7-N8-H17 -62°, 4.7
5: C1-C2-C4-C5 177°; C2-C4-C5-F6 168°; C4-C5-C7-N8 -60°; C5-C7-N8-H17 -51°, 6.2